**Reaction enthalpies from bond strengths (computed, isolated molecules, 298.15 K, bond dissociation enthalpies in kJ/mol, ±2 kJ/mol)**

C=Cc1cc([SiH3])[nH]n1 + hydrogen bromide (Br) -> C=CBr + [SiH3]c1ccn[nH]1: ΔH 50 kJ/mol
  broken: C-C in C=Cc1cc([SiH3])[nH]n1 511, Br-H in hydrogen bromide (Br) 365
  formed: C-Br in C=CBr 334, C-H in [SiH3]c1ccn[nH]1 492

CC#Cc1cc(CC)n[nH]1 + hydrogen bromide (Br) -> bromomethane (CBr) + C#Cc1cc(CC)n[nH]1: ΔH 42 kJ/mol
  broken: C-C in CC#Cc1cc(CC)n[nH]1 505, Br-H in hydrogen bromide (Br) 365
  formed: C-Br in bromomethane (CBr) 294, C-H in C#Cc1cc(CC)n[nH]1 534